**Enthalpies of isomers (computed, gas phase, 298.15 K)**

C13H27N3 (±0.3 kcal/mol):

| isomer | enthalpy above the lowest of these (kcal/mol) |
| --- | --- |
| CN(CCN)[C@@H]1CCC[C@@H]2CCCC[C@H]2N1 | 0.0 |
| CN(CCN)[C@@H]1CCC[C@H]2CCCC[C@@H]2N1 | 0.9 |
| CN(CCN)[C@@H]1CCC[C@@H]2CCCC[C@@H]2N1 | 3.9 |
| CN(CCN)[C@@H]1CCC[C@H]2CCCC[C@H]2N1 | 6.3 |

C13H21N5O3 (±0.3 kcal/mol):

| isomer | enthalpy above the lowest of these (kcal/mol) |
| --- | --- |
| C[C@@](C#Cc1nc(NO)n[nH]1)(CO)C/C=C\NCCCO | 0.0 |
| C[C@@](C#Cc1nc(NO)n[nH]1)(CO)C/C=C/NCCCO | 2.7 |

C10H4Cl2N6 (±0.3 kcal/mol):

| isomer | enthalpy above the lowest of these (kcal/mol) |
| --- | --- |
| N#Cc1ncc(/C=C/c2c(Cl)cnnc2Cl)nn1 | 0.0 |
| N#Cc1ncc(/C=C\c2c(Cl)cnnc2Cl)nn1 | 1.3 |

C5H6F3NO5 (±0.6 kcal/mol):

| isomer | enthalpy above the lowest of these (kcal/mol) |
| --- | --- |
| NC(=O)COC(=O)OCOC(F)(F)F | 0.0 |
| O=C(O)C[C@@H](NOC(F)(F)F)C(=O)O | 23.9 |
| CC(=O)O[C@@H](C[N+](=O)[O-])OC(F)(F)F | 69.8 |
| O=C(COC(F)(F)F)C[C@@H](O)[N+](=O)[O-] | 82.2 |

C15H18O3 (±0.3 kcal/mol):

| isomer | enthalpy above the lowest of these (kcal/mol) |
| --- | --- |
| COc1ccc([C@@H]2CCC=C[C@H]2CC(=O)O)cc1 | 0.0 |
| COc1ccc([C@@H]2CCC=C[C@@H]2CC(=O)O)cc1 | 1.3 |

C8H8F4N4O5S (±0.3 kcal/mol):

| isomer | enthalpy above the lowest of these (kcal/mol) |
| --- | --- |
| CO[C@@H]1C[C@@]1(NS(=O)(=O)c1[nH]c(C(F)(F)F)nc1F)[N+](=O)[O-] | 0.0 |
| CO[C@@H]1C[C@]1(NS(=O)(=O)c1[nH]c(C(F)(F)F)nc1F)[N+](=O)[O-] | 1.1 |

C11H11NOS (±0.6 kcal/mol):

| isomer | enthalpy above the lowest of these (kcal/mol) |
| --- | --- |
| CS[C@@H](C=O)Cc1ccc(C#N)cc1 | 0.0 |
| CSC[C@@H](C=O)c1ccc(C#N)cc1 | 2.5 |
| Cc1ccc(COC(=S)CC#N)cc1 | 5.0 |
| N#CCOC(=S)CCc1ccccc1 | 8.6 |
| C/N=C(/Cc1cccs1)c1ccco1 | 21.7 |
| C#CCCOC(=S)Cc1ccncc1 | 42.9 |

C13H13BrClN3O3S (±0.3 kcal/mol):

| isomer | enthalpy above the lowest of these (kcal/mol) |
| --- | --- |
| O=C(Nc1cc(Cl)c2[nH]cc(Br)c2c1)O[C@@H]1C[C@@H](CO)SN1 | 0.0 |
| O=C(Nc1cc(Cl)c2[nH]cc(Br)c2c1)O[C@@H]1C[C@H](CO)SN1 | 0.7 |